Electron affinities of radicals (computed, gas phase, 298.15 K, from a machine-learned potential, ±1.8 kJ/mol):

radical          anion             electron affinity (kJ/mol)
[CH2]C(=O)NC=CP  [CH2-]C(=O)NC=CP  196.3
CC(=O)[N]C=CP    CC(=O)[N-]C=CP    250.3